Isomers, calculated (isolated molecules, 298.15 K):

C7H16N2OSi (±0.02 eV):

isomer: relative enthalpy (eV)
- CC(=O)NC(=N)C[Si](C)(C)C: 0.000
- C[Si](C)(C)C[C@@](N)(C#N)CO: 0.947
- C[Si](C)(C)[C@@](N)(C#N)CCO: 1.065
- CC(=O)N[N@@]1C[C@@H]1[Si](C)(C)C: 2.295
- N[C@@H]([SiH3])C(=O)NCC1CCC1: 2.370
- N[C@@H](C(=O)NC[SiH3])C1CCC1: 2.381

C11H18 (±0.009 eV):

- C=C(C)[C@@H]1CC[C@H](C2CC2)C1: 0.000
- C=C(C)[C@@H]1CC[C@@H](C2CC2)C1: 0.013

C11H14ClNS (±0.01 eV):

- CS/C=C/N(C)Cc1ccc(Cl)cc1: 0.000
- CS/C=C\N(C)Cc1ccc(Cl)cc1: 0.114